## Geometry (calculated, isolated molecules, Å, at the energy minimum)

48
C15H25FN4O2S
N -0.437 0.076 -0.476
N 1.310 -1.183 4.216
H -2.354 2.641 0.416
N 1.249 -1.075 0.602
H -2.837 -1.059 0.109
C 2.771 -2.610 1.720
H 4.974 -0.204 1.717
H 2.533 0.568 2.099
H 2.306 -3.375 1.103
S 0.887 2.304 -2.302
C -2.907 -0.317 -1.923
C -2.251 1.558 0.327
C 4.053 -0.595 1.291
O -0.210 -2.014 2.746
C 0.877 -1.522 2.985
H -0.883 2.866 -3.808
C 4.077 -2.114 1.105
C -1.240 1.254 -0.809
H 0.835 -1.894 0.186
H 0.656 -1.219 4.976
H 4.949 -2.588 1.549
C -1.149 0.770 -3.348
C -2.016 0.924 -2.097
N 2.929 -0.360 2.203
C 0.435 0.047 0.571
H -1.815 1.212 1.261
C -0.272 1.975 -3.646
H -2.336 -1.214 -2.177
H 0.328 1.812 -4.540
C -3.630 0.926 0.121
H 0.173 2.716 -0.090
H -2.662 1.793 -2.261
H -3.711 -0.253 -2.661
C -3.495 -0.450 -0.513
H -0.994 3.345 -1.263
O 0.523 0.927 1.419
H -0.515 -0.118 -3.267
H -4.458 -0.957 -0.555
H 2.956 -3.025 2.710
H 3.900 -0.152 0.304
H -4.248 1.559 -0.522
C -0.356 2.494 -1.014
H 2.156 -0.645 4.287
H -1.816 0.589 -4.197
C 1.919 -1.347 1.869
H -4.142 0.863 1.080
F 4.121 -2.421 -0.252
H -0.181 -0.511 -1.251
SMILES: NC(=O)[C@]1(NC(=O)N[C@]23CCCC[C@@H]2CCSC3)C[C@@H](F)CN1

23
C6H12N2O3
H 0.588 0.537 -2.053
H -0.747 2.602 1.527
C 0.867 0.633 -1.006
N -2.657 1.077 0.039
O 1.552 -1.530 1.463
C -0.365 0.287 -0.166
H -0.928 -1.675 0.665
H 1.447 -2.535 -0.339
H 1.185 1.657 -0.831
C 1.185 -1.561 0.078
H 1.138 -2.277 1.901
H 2.481 -0.760 -1.483
C -0.299 -1.246 -0.116
H 2.654 -0.008 0.093
N -0.317 0.776 1.217
O -1.820 0.716 -2.034
H -3.578 1.217 -0.334
O 0.045 2.167 1.203
C 1.929 -0.409 -0.613
H -0.635 -1.625 -1.083
C -1.673 0.726 -0.826
H -2.519 0.904 1.018
H 0.466 0.327 1.681
SMILES: NC(=O)[C@]1(NO)CC[C@@H](O)C1

38
C12H19ClN4O2
H -0.247 -0.921 2.420
C -2.005 4.142 -0.586
H -1.859 0.686 1.368
H -1.216 -3.847 -0.317
C 0.558 -2.875 -0.369
C 0.695 -0.682 -1.806
H -3.254 2.309 -0.223
H 0.681 3.222 0.864
C 1.325 -1.994 -1.349
H 1.541 -2.584 -2.243
H 1.500 -0.012 -2.087
N 1.527 1.367 2.072
H 0.280 -3.144 1.713
H -0.861 -3.229 -1.797
H -0.419 1.051 -1.319
C -0.022 0.183 0.604
C -0.704 4.400 -0.244
H 1.405 -4.464 -1.130
H -0.079 5.253 -0.432
H -2.654 4.803 -1.134
C 0.595 -2.329 1.058
H 2.279 -1.758 -0.882
H 1.636 -2.116 1.305
N -0.973 1.148 1.212
Cl -0.196 -0.960 -3.370
H 2.451 1.485 2.447
O 1.273 -4.112 -0.246
C 1.404 0.639 0.929
C -1.206 2.359 0.531
N -0.226 3.310 0.444
H -1.328 -1.405 1.117
N -0.806 -3.059 -0.802
H -1.260 -0.448 -0.984
H 0.718 1.474 2.660
C -0.295 0.051 -0.902
O 2.362 0.352 0.235
C -2.325 2.840 -0.104
C -0.296 -1.134 1.350
SMILES: NC(=O)[C@]1(Nc2ccc[nH]2)CC[C@](N)(O)C[C@@H](Cl)C1

38
C12H19ClN4O2
C -0.132 -0.145 -2.510
N -3.038 -0.748 -1.068
H 3.196 0.007 1.735
H -2.969 0.075 -1.643
H 1.224 2.331 2.888
C 0.395 -0.705 0.218
H -1.755 0.785 1.662
O 2.524 0.678 1.583
H 1.207 -0.720 4.132
C 1.402 0.286 2.361
H 2.066 -1.174 -4.735
H -0.393 1.534 -1.492
N -0.811 0.615 -1.536
Cl -0.691 3.721 1.518
C 0.146 -1.843 -3.944
H -3.927 -1.190 -0.920
H -1.998 1.806 0.256
H -0.260 -1.100 2.249
C -0.894 0.034 -0.175
C 1.066 0.056 -3.151
H -0.224 1.383 3.240
H 0.380 -1.683 -0.263
H 1.235 -0.165 -0.219
H 1.745 0.872 -2.970
C -1.266 1.187 0.774
H -1.581 -1.654 -2.713
N -0.686 -1.298 -2.997
C -0.087 2.048 1.219
C 0.562 1.556 2.503
C 1.235 -1.021 -4.070
N 1.905 -0.176 3.642
H 1.310 -1.758 1.838
O -2.180 -1.778 0.759
H 2.164 0.607 4.231
C 0.664 -0.887 1.709
H 0.662 2.156 0.436
C -2.089 -0.930 -0.108
H -0.108 -2.762 -4.441
SMILES: NC(=O)[C@]1(Nc2ccc[nH]2)CC[C@@](N)(O)C[C@H](Cl)C1